## Reaction enthalpies from bond strengths (computed, gas phase, 298.15 K, bond dissociation enthalpies in kJ/mol, from a machine-learned potential, ±2 kJ/mol)

CC(=O)OCCC(Cc1ccccc1)CC(C)C + [H][H] -> CCOC(C)=O + CC(C)CCCc1ccccc1; broken C-C in CC(=O)OCCC(Cc1ccccc1)CC(C)C 371.0, H-H in [H][H] 435.4; formed C-H in CCOC(C)=O 430.5, C-H in CC(C)CCCc1ccccc1 412.5; ΔH 806.4 - 843.0 = -36.6 kJ/mol

NCCC(Cl)C(F)F + ClCl -> FC(F)C(Cl)Cl + NCCCl; broken C-C in NCCC(Cl)C(F)F 382.6, Cl-Cl in ClCl 242.0; formed C-Cl in FC(F)C(Cl)Cl 326.4, C-Cl in NCCCl 359.6; ΔH 624.6 - 686.0 = -61.4 kJ/mol

C=CN1C=CCC1 + ClCl -> ClN1C=CCC1 + C=CCl; broken N-C in C=CN1C=CCC1 346.2, Cl-Cl in ClCl 242.0; formed N-Cl in ClN1C=CCC1 172.2, C-Cl in C=CCl 396.0; ΔH 588.2 - 568.2 = 20.0 kJ/mol